**Electron affinities of radicals (computed, isolated molecules, 298.15 K, ±0.5 kcal/mol)**

radical,anion,electron affinity (kcal/mol)
CSCCC[N]C(C)=O,CSCCC[N-]C(C)=O,66.4
[CH2]C(=O)NCCCSC,[CH2-]C(=O)NCCCSC,37.2